# Bond strengths of CS(=O)COC=Cc1ccncc1 (calculated, gas phase, 298.15 K, some bonds left out, ±0.6 kcal/mol)

bond: radicals formed; bond dissociation enthalpy (kcal/mol)
C-S: [CH3] + O=[S]COC=Cc1ccncc1; 55.9
C-S: C[S]=O + [CH2]OC=Cc1ccncc1; 50.3
C-O: [CH2]S(C)=O + [O]C=Cc1ccncc1; 56.9
C-C: [CH]=COCS(C)=O + [c]1ccncc1; 118.4
C-H: [CH2]S(=O)COC=Cc1ccncc1 + [H]; 102.4
C-H: CS(=O)[CH]OC=Cc1ccncc1 + [H]; 96.9
C-H: CS(=O)CO[C]=Cc1ccncc1 + [H]; 110.1
C-H: CS(=O)COC=[C]c1ccncc1 + [H]; 106.6
C-H: CS(=O)COC=Cc1[c]cncc1 + [H]; 113.0
C-H: CS(=O)COC=Cc1c[c]ncc1 + [H]; 107.4